**Geometry of C[C@@H]1C(=O)NC(=O)[C@H]1C#N, C6H6N2O2 (calculated, isolated molecules, Å, at the energy minimum)**

Rotational constants (GHz): 1.938, 1.224, 0.820

16
C[C@@H]1C(=O)NC(=O)[C@H]1C#N C6H6N2O2
C -0.19 0.65 0.04
C -0.75 -0.94 1.90
C -0.29 -0.80 0.52
C 1.11 -1.40 0.31
H 2.71 -0.70 -0.86
H -1.18 2.15 -1.13
H -0.96 -1.37 -0.12
H -1.58 0.50 -1.60
C 1.10 0.67 -0.77
H -0.01 1.30 0.90
O 1.52 -2.45 0.71
O 1.49 1.54 -1.50
N -1.12 -1.00 2.99
N 1.79 -0.51 -0.50
C -1.38 1.16 -0.75
H -2.27 1.19 -0.12